Bonds broken and formed (calculated, isolated molecules, 298.15 K, bond dissociation enthalpies in kcal/mol, machine-learned potential, ±0.5 kcal/mol)

CCCNCCC + O → CCCNCO + CC; broken C-C in CCCNCCC 80.9, O-H in O 118.6; formed C-O in CCCNCO 91.4, C-H in CC 101.0; ΔH 199.5 - 192.4 = 7.1 kcal/mol

CCCNCF + F → CCF + CNCF; broken C-C in CCCNCF 83.4, F-H in F 136.3; formed C-F in CCF 113.1, C-H in CNCF 94.7; ΔH 219.7 - 207.8 = 11.9 kcal/mol

CCCNCN + N → CCN + CNCN; broken C-C in CCCNCN 81.2, N-H in N 107.2; formed C-N in CCN 85.1, C-H in CNCN 92.6; ΔH 188.4 - 177.7 = 10.7 kcal/mol

CCCNCOC(C)=O + Cl → CC(=O)OCNCC(C)Cl + [H][H]; broken C-H in CCCNCOC(C)=O 99.0, Cl-H in Cl 103.0; formed C-Cl in CC(=O)OCNCC(C)Cl 85.1, H-H in [H][H] 104.1; ΔH 202.0 - 189.2 = 12.8 kcal/mol

CCCNCSC + F → CSCNCCF + C; broken C-C in CCCNCSC 89.5, F-H in F 136.3; formed C-F in CSCNCCF 113.7, C-H in C 104.7; ΔH 225.8 - 218.4 = 7.4 kcal/mol

CCCNC[N+](=O)[O-] + C → CCCNC + C[N+](=O)[O-]; broken N-C in CCCNC[N+](=O)[O-] 87.7, C-H in C 104.7; formed N-C in CCCNC 81.0, C-H in C[N+](=O)[O-] 101.0; ΔH 192.4 - 182.0 = 10.4 kcal/mol